## Electron affinities of radicals (calculated, gas phase, 298.15 K, ±2 kJ/mol)

radical                             anion                                electron affinity (kJ/mol)
CC(=O)Nc1ccc(C[NH])o1               CC(=O)Nc1ccc(C[NH-])o1               103
N#CN1CCN([S])CC1                    N#CN1CCN([S-])CC1                    179
[O]Nc1ccccc1C(C=NO)NCC(=O)c1nnno1   O=C(CNC(C=NO)c1ccccc1N[O-])c1nnno1   183
CC(C)(CC=N[O])C1CCC1CCc1c[nH]nn1    CC(C)(CC=N[O-])C1CCC1CCc1c[nH]nn1    183
NC(=O)[CH]OC(=O)C(O)C(N)=O          NC(=O)[CH-]OC(=O)C(O)C(N)=O          185
CC(=O)O[N]CCC#N                     CC(=O)O[N-]CCC#N                     189
[CH2]C(=O)Nc1ccc(CN)o1              [CH2-]C(=O)Nc1ccc(CN)o1              191
CC(=O)ONC[CH]C#N                    CC(=O)ONC[CH-]C#N                    192
O=C(CNC(C=NO)c1ccccc1[N]O)c1nnno1   O=C(CNC(C=NO)c1ccccc1[N-]O)c1nnno1   224
CC(=O)[N]c1ccc(CN)o1                CC(=O)[N-]c1ccc(CN)o1                234
[S]CN=CCCl                          [S-]CN=CCCl                          236
[CH2]C(=O)ONCCC#N                   [CH2-]C(=O)ONCCC#N                   239
O=C([CH]NC(C=NO)c1ccccc1NO)c1nnno1  O=C([CH-]NC(C=NO)c1ccccc1NO)c1nnno1  247
NC(=O)COC(=O)[C](O)C(N)=O           NC(=O)COC(=O)[C-](O)C(N)=O           255
[O]N=CC(NCC(=O)c1nnno1)c1ccccc1NO   O=C(CNC(C=N[O-])c1ccccc1NO)c1nnno1   261
O=C(C[N]C(C=NO)c1ccccc1NO)c1nnno1   O=C(C[N-]C(C=NO)c1ccccc1NO)c1nnno1   288
NC(=O)COC(=O)C([O])C(N)=O           NC(=O)COC(=O)C([O-])C(N)=O           334
CC(C)(CC=NO)C1CCC1CCC1=C[N]N=N1     CC(C)(CC=NO)C1CCC1CCc1c[n-]nn1       372
[NH]C(=O)COC(=O)C(O)C(N)=O          [NH-]C(=O)COC(=O)C(O)C(N)=O          376
[C]#Cn1nnc(Br)c1Br                  [C-]#Cn1nnc(Br)c1Br                  387
[NH]C(=O)C(O)C(=O)OCC(N)=O          [NH-]C(=O)C(O)C(=O)OCC(N)=O          405